# Geometry and vibrations, calculated (isolated molecules, Å, at the energy minimum)

## [N-]=[N+]=CC(=O)Cc1cccs1, C7H6N2OS

17
[N-]=[N+]=CC(=O)Cc1cccs1 C7H6N2OS
N -2.376 0.694 3.634
N -1.706 0.537 2.744
C -0.943 0.436 1.679
C -0.920 1.595 0.813
O -1.562 2.606 1.040
C -0.006 1.516 -0.408
C 0.350 0.141 -0.869
C 1.501 -0.558 -0.625
C 1.479 -1.874 -1.164
C 0.307 -2.151 -1.807
S -0.765 -0.817 -1.761
H -0.427 -0.495 1.531
H -0.494 2.097 -1.190
H 0.909 2.048 -0.141
H 2.334 -0.138 -0.082
H 2.294 -2.576 -1.084
H 0.023 -3.058 -2.312

Harmonic vibrations (cm^-1): 31, 41, 66, 122, 145, 247, 282, 365, 427, 484, 496, 538, 572, 592, 623, 662, 712, 731, 766, 846, 870, 913, 918, 940, 1060, 1097, 1132, 1157, 1175, 1220, 1287, 1312, 1393, 1399, 1458, 1481, 1579, 1703, 2170, 3055, 3112, 3206, 3225, 3256, 3267
Zero-point energy: 311.8 kJ/mol
Entropy at 298.15 K (vibrations below 60 cm^-1 counted as 60): 426.3 J/(mol K)
Rotational constants (GHz): 1.934, 0.552, 0.513

## N#CCCC(=O)SCOC(F)(F)F, C6H6F3NO2S

19
N#CCCC(=O)SCOC(F)(F)F C6H6F3NO2S
N 1.056 3.481 -3.655
C 0.524 2.924 -2.794
C -0.132 2.186 -1.716
C 0.386 0.753 -1.644
C -0.286 -0.005 -0.524
O -1.019 0.503 0.283
S 0.122 -1.745 -0.537
C -0.716 -2.254 0.973
O 0.163 -2.467 2.073
C 0.429 -1.401 2.851
F -0.678 -0.841 3.338
F 1.098 -0.444 2.205
F 1.170 -1.817 3.859
H 0.046 2.698 -0.772
H -1.207 2.193 -1.884
H 1.462 0.736 -1.461
H 0.221 0.223 -2.583
H -1.169 -3.219 0.783
H -1.471 -1.504 1.203

Harmonic vibrations (cm^-1): 26, 31, 34, 72, 82, 91, 119, 177, 248, 260, 309, 348, 364, 442, 481, 495, 513, 534, 597, 635, 668, 740, 770, 776, 851, 944, 968, 1016, 1027, 1081, 1090, 1193, 1209, 1229, 1299, 1305, 1319, 1327, 1367, 1402, 1466, 1481, 1484, 1765, 2301, 3058, 3084, 3095, 3101, 3133, 3181
Zero-point energy: 326.5 kJ/mol
Entropy at 298.15 K (vibrations below 60 cm^-1 counted as 60): 493.7 J/(mol K)
Rotational constants (GHz): 1.528, 0.304, 0.281

## CN(C)Cn1ncnn1, C4H9N5

18
CN(C)Cn1ncnn1 C4H9N5
C 0.575 -1.434 -1.101
N 1.276 -0.411 -0.342
C 1.393 0.833 -1.085
C 0.777 -0.235 0.979
N -0.603 0.280 1.062
N -1.678 -0.494 0.994
C -2.648 0.410 1.020
N -2.185 1.673 1.095
N -0.877 1.571 1.117
H -0.443 -1.137 -1.379
H 1.136 -1.641 -2.011
H 0.514 -2.348 -0.513
H 0.419 1.268 -1.343
H 1.946 1.561 -0.495
H 1.940 0.641 -2.006
H 0.766 -1.186 1.505
H 1.382 0.493 1.512
H -3.691 0.157 0.990

Harmonic vibrations (cm^-1): 42, 103, 118, 248, 248, 270, 307, 390, 460, 499, 686, 721, 776, 849, 896, 991, 1021, 1044, 1076, 1096, 1128, 1147, 1166, 1192, 1221, 1312, 1319, 1334, 1355, 1400, 1408, 1452, 1466, 1487, 1489, 1490, 1502, 1511, 1527, 2988, 2992, 3088, 3088, 3096, 3132, 3134, 3164, 3294
Zero-point energy: 393.1 kJ/mol
Entropy at 298.15 K (vibrations below 60 cm^-1 counted as 60): 380.7 J/(mol K)
Rotational constants (GHz): 3.465, 1.228, 1.088

## C=C[C@@H](OC(=O)CC=O)C(=O)O, C7H8O5

20
C=C[C@@H](OC(=O)CC=O)C(=O)O C7H8O5
C 0.492 2.706 1.202
C 1.026 1.556 1.600
C 0.693 0.217 1.012
O -0.315 0.366 0.028
C -0.851 -0.793 -0.405
O -0.589 -1.867 0.065
C -1.806 -0.544 -1.538
C -2.486 -1.812 -1.991
O -3.667 -1.868 -2.227
C 1.930 -0.397 0.369
O 2.095 -0.551 -0.807
O 2.828 -0.726 1.311
H -0.239 2.746 0.409
H 0.780 3.632 1.676
H 1.761 1.525 2.393
H 0.360 -0.469 1.792
H -1.224 -0.138 -2.370
H -2.547 0.202 -1.259
H -1.834 -2.690 -2.113
H 3.593 -1.094 0.852

Harmonic vibrations (cm^-1): 19, 41, 56, 77, 87, 105, 128, 205, 238, 304, 323, 350, 456, 475, 555, 563, 600, 610, 671, 715, 748, 810, 930, 949, 958, 1003, 1019, 1043, 1044, 1086, 1144, 1185, 1207, 1225, 1285, 1322, 1341, 1376, 1412, 1429, 1440, 1452, 1697, 1784, 1803, 1841, 2989, 3051, 3074, 3128, 3167, 3191, 3263, 3772
Zero-point energy: 387.3 kJ/mol
Entropy at 298.15 K (vibrations below 60 cm^-1 counted as 60): 473.8 J/(mol K)
Rotational constants (GHz): 1.710, 0.513, 0.433

## C=CC[C@H]1CC[C@@H](C(C)C)CC1, C12H22

34
C=CC[C@H]1CC[C@@H](C(C)C)CC1 C12H22
C -1.635 1.231 2.836
C -1.271 1.721 1.652
C -0.017 2.504 1.413
C 1.060 1.907 0.486
C 1.716 0.636 1.039
C 0.930 -0.643 0.758
C 0.653 -0.809 -0.733
C 0.002 -2.163 -1.057
C -1.402 -2.321 -0.479
C -0.018 -2.436 -2.558
C -0.141 0.398 -1.229
C 0.613 1.702 -0.967
H -1.008 1.355 3.711
H -2.563 0.692 2.962
H -1.937 1.582 0.807
H -0.298 3.475 0.994
H 0.452 2.703 2.380
H 1.839 2.676 0.463
H 2.703 0.536 0.578
H 1.883 0.750 2.113
H -0.013 -0.620 1.305
H 1.494 -1.503 1.128
H 1.623 -0.798 -1.249
H 0.639 -2.924 -0.593
H -2.099 -1.625 -0.946
H -1.772 -3.330 -0.666
H -1.425 -2.153 0.597
H -0.357 -3.452 -2.760
H 0.973 -2.316 -2.995
H -0.698 -1.756 -3.073
H -0.338 0.316 -2.299
H -1.111 0.414 -0.731
H 0.015 2.557 -1.292
H 1.510 1.696 -1.594

Harmonic vibrations (cm^-1): 29, 49, 60, 100, 181, 195, 232, 243, 248, 253, 279, 342, 353, 383, 431, 444, 451, 465, 558, 616, 730, 756, 790, 810, 872, 880, 923, 927, 930, 936, 955, 968, 973, 1003, 1031, 1048, 1052, 1082, 1093, 1102, 1127, 1151, 1164, 1198, 1215, 1229, 1254, 1279, 1298, 1317, 1322, 1326, 1348, 1360, 1369, 1372, 1387, 1394, 1396, 1403, 1408, 1416, 1424, 1458, 1483, 1484, 1492, 1495, 1496, 1504, 1507, 1514, 1518, 1689, 2972, 3002, 3005, 3009, 3011, 3026, 3028, 3031, 3033, 3043, 3054, 3057, 3059, 3088, 3094, 3102, 3104, 3106, 3116, 3138, 3156, 3231
Zero-point energy: 831.6 kJ/mol
Entropy at 298.15 K (vibrations below 60 cm^-1 counted as 60): 473.2 J/(mol K)
Rotational constants (GHz): 1.392, 0.602, 0.523

## CSc1ccc(Sc2ccc(C(F)F)cn2)c(C)c1, C14H13F2NS2

32
CSc1ccc(Sc2ccc(C(F)F)cn2)c(C)c1 C14H13F2NS2
C 4.050 2.238 2.719
S 4.423 0.618 2.039
C 3.205 0.429 0.790
C 3.244 -0.760 0.056
C 2.306 -0.987 -0.936
C 1.320 -0.040 -1.221
S 0.168 -0.374 -2.520
C -1.274 -0.856 -1.624
C -1.310 -1.036 -0.240
C -2.507 -1.426 0.337
C -3.618 -1.623 -0.475
C -4.928 -2.078 0.090
F -5.017 -1.746 1.405
F -5.958 -1.469 -0.555
C -3.474 -1.424 -1.843
N -2.332 -1.044 -2.416
C 1.277 1.164 -0.504
C 0.234 2.208 -0.776
C 2.224 1.376 0.500
H 3.051 2.266 3.148
H 4.162 3.016 1.967
H 4.779 2.399 3.508
H 4.003 -1.502 0.268
H 2.326 -1.908 -1.501
H -0.428 -0.878 0.363
H -2.580 -1.570 1.405
H -5.090 -3.153 0.015
H -4.316 -1.563 -2.509
H 0.229 2.490 -1.827
H -0.764 1.834 -0.542
H 0.416 3.095 -0.173
H 2.180 2.304 1.052

Harmonic vibrations (cm^-1): 17, 24, 26, 45, 59, 82, 111, 128, 151, 170, 193, 227, 245, 253, 258, 298, 311, 348, 396, 408, 432, 454, 466, 471, 507, 533, 564, 588, 594, 642, 712, 722, 729, 752, 769, 831, 836, 877, 887, 898, 968, 974, 978, 992, 997, 1017, 1038, 1061, 1074, 1109, 1112, 1134, 1142, 1167, 1171, 1227, 1255, 1275, 1296, 1308, 1313, 1357, 1375, 1404, 1417, 1422, 1423, 1478, 1486, 1489, 1496, 1499, 1512, 1592, 1603, 1628, 1643, 3040, 3046, 3087, 3107, 3133, 3137, 3150, 3182, 3183, 3200, 3200, 3201, 3216
Zero-point energy: 630.0 kJ/mol
Entropy at 298.15 K (vibrations below 60 cm^-1 counted as 60): 586.4 J/(mol K)
Rotational constants (GHz): 0.626, 0.130, 0.118